Relaxed molecules, calculated positions (Å). Atoms in no particular order

atom  x (Å)   y (Å)   z (Å)
C1    3.062   -0.981  0.503
H2    1.034   2.334   2.017
H3    -2.958  -0.525  1.474
H4    4.028   -1.410  0.242
C5    -1.495  0.680   0.467
C6    0.150   1.723   1.907
H7    -1.556  -1.761  -0.702
H8    2.555   -1.638  1.209
H9    -0.349  -0.123  -3.596
H10   0.670   0.917   -2.580
H11   -3.086  0.225   -0.889
H12   -1.903  -1.261  -2.354
H13   0.505   -1.577  0.177
F14   3.353   0.213   1.190
H15   -1.773  1.148   -1.605
C16   -1.568  0.336   2.862
H17   0.098   1.939   -0.225
C18   -2.000  0.340   -0.908
C19   0.443   -0.121  -2.851
C20   -0.444  1.141   3.020
C21   2.216   -0.714  -0.680
C22   -1.392  -0.969  -1.434
N23   0.027   -0.909  -1.716
H24   -0.033  1.312   4.006
C25   -0.379  1.496   0.640
C26   -2.086  0.106   1.593
C27   0.921   -1.077  -0.691
H28   1.339   -0.555  -3.295
H29   -2.039  -0.112  3.726
H30   2.662   -0.179  -1.508

Bonds of each atom but hydrogen, with their lengths:
C1: H4 1.089, H8 1.090, F14 1.408, C21 1.479
C5: C18 1.504, C25 1.393, C26 1.395
C6: H2 1.080, C20 1.389, C25 1.392
F14: C1 1.408
C16: C20 1.392, C26 1.390, H29 1.081
C18: C5 1.504, H11 1.092, H15 1.091, C22 1.536
C19: H9 1.087, H10 1.097, N23 1.443, H28 1.090
C20: C6 1.389, C16 1.392, H24 1.082
C21: C1 1.479, C27 1.345, H30 1.082
C22: H7 1.091, H12 1.092, C18 1.536, N23 1.448
N23: C19 1.443, C22 1.448, C27 1.370
C25: C5 1.393, C6 1.392, H17 1.083
C26: H3 1.083, C5 1.395, C16 1.390
C27: H13 1.085, C21 1.345, N23 1.370

Double bond: C21=C27
Aromatic bonds: C5:C25, C5:C26, C6:C20, C6:C25, C16:C20, C16:C26

SMILES: CN(/C=C/CF)CCc1ccccc1

Atoms in the order of the SMILES: C19, N23, C27, C21, C1, F14, C22, C18, C5, C26, C16, C20, C6, C25

---

atom  x (Å)   y (Å)   z (Å)
C1    0.444   -0.445  -3.389
C2    0.347   -1.350  2.745
C3    -0.060  -1.102  4.025
H4    0.395   -2.270  5.898
H5    1.785   -3.823  4.135
C6    0.499   -2.136  4.837
C7    -0.130  0.816   -3.464
H8    1.144   -1.960  0.264
C9    -0.486  1.505   -2.297
H10   -0.305  1.278   -4.426
H11   -0.680  -0.282  4.339
H12   0.721   -0.973  -4.291
O13   -1.352  3.463   -3.607
H14   -0.518  1.439   -0.165
O15   1.121   -2.472  2.717
C16   -0.255  0.896   -1.063
O17   -1.418  3.563   -1.197
C18   0.093   -0.657  1.509
H19   -1.813  4.429   -1.291
C20   0.553   -1.051  0.311
H21   -0.523  0.230   1.605
C22   0.313   -0.378  -0.966
B23   -1.121  2.926   -2.372
C24   1.201   -2.932  3.993
C25   0.666   -1.034  -2.150
H26   1.114   -2.018  -2.092
H27   -1.737  4.339   -3.608

Bonds of each atom but hydrogen, with their lengths:
C1: C7 1.388, H12 1.081, C25 1.390
C2: C3 1.366, O15 1.363, C18 1.440
C3: C2 1.366, C6 1.429, H11 1.075
C6: C3 1.429, H4 1.074, C24 1.356
C7: C1 1.388, C9 1.401, H10 1.081
C9: C7 1.401, C16 1.395, B23 1.558
O13: B23 1.366, H27 0.957
O15: C2 1.363, C24 1.359
C16: C9 1.395, H14 1.082, C22 1.398
O17: H19 0.956, B23 1.369
C18: C2 1.440, C20 1.342, H21 1.084
C20: H8 1.085, C18 1.342, C22 1.463
C22: C16 1.398, C20 1.463, C25 1.399
B23: C9 1.558, O13 1.366, O17 1.369
C24: H5 1.075, C6 1.356, O15 1.359
C25: C1 1.390, C22 1.399, H26 1.083

Double bond: C18=C20
Aromatic bonds: C1:C7, C1:C25, C2:C3, C2:O15, C3:C6, C6:C24, C7:C9, C9:C16, O15:C24, C16:C22, C22:C25

SMILES: OB(O)c1cccc(/C=C/c2ccco2)c1

Atoms in the order of the SMILES: O13, B23, O17, C9, C7, C1, C25, C22, C20, C18, C2, C3, C6, C24, O15, C16

---

atom  x (Å)   y (Å)   z (Å)
H1    1.095   1.418   1.862
C2    -0.230  -0.264  0.131
C3    -0.318  1.652   3.546
F4    -0.121  -1.924  -4.504
O5    -1.343  0.910   4.163
C6    -0.945  -0.335  -2.172
F7    1.902   -1.230  -4.240
C8    0.253   0.937   2.351
H9    0.495   1.862   4.249
H10   -1.579  -0.137  1.852
C11   1.343   -0.851  -1.601
C12   0.344   -0.698  -2.553
H13   2.337   -1.142  -1.903
C14   -0.546  0.002   1.556
H15   -0.994  0.025   4.303
H16   -1.718  -0.225  -2.920
C17   0.623   -0.924  -4.009
H18   1.817   -0.766  0.494
H19   -2.231  0.153   -0.531
C20   -1.229  -0.123  -0.832
F21   0.337   0.163   -4.740
C22   1.053   -0.635  -0.259
O23   0.404   -0.475  2.523
H24   -0.748  2.603   3.235

Bonds of each atom but hydrogen, with their lengths:
C2: C14 1.484, C20 1.395, C22 1.391
C3: O5 1.408, C8 1.505, H9 1.095, H24 1.089
F4: C17 1.341
O5: C3 1.408, H15 0.962
C6: C12 1.392, H16 1.081, C20 1.386
F7: C17 1.335
C8: H1 1.086, C3 1.505, C14 1.464, O23 1.430
C11: C12 1.388, H13 1.079, C22 1.390
C12: C6 1.392, C11 1.388, C17 1.500
C14: C2 1.484, C8 1.464, H10 1.084, O23 1.437
C17: F4 1.341, F7 1.335, C12 1.500, F21 1.341
C20: C2 1.395, C6 1.386, H19 1.082
F21: C17 1.341
C22: C2 1.391, C11 1.390, H18 1.081
O23: C8 1.430, C14 1.437

Aromatic bonds: C2:C20, C2:C22, C6:C12, C6:C20, C11:C12, C11:C22

SMILES: OC[C@H]1O[C@@H]1c1ccc(C(F)(F)F)cc1

Atoms in the order of the SMILES: O5, C3, C8, O23, C14, C2, C20, C6, C12, C17, F21, F7, F4, C11, C22

---

atom  x (Å)   y (Å)   z (Å)
H1    -0.185  -1.806  -0.825
H2    1.286   -2.656  2.506
O3    1.126   2.402   -1.400
H4    0.481   0.190   -1.028
H5    1.767   -2.462  0.806
H6    0.971   -1.131  1.632
C7    -0.217  0.880   -0.561
H8    0.430   4.238   -2.061
N9    -0.022  2.144   -0.663
C10   -1.709  -0.868  0.371
H11   2.189   3.958   -2.088
C12   1.011   -2.217  1.553
C13   1.275   3.810   -1.523
H14   -1.999  1.196   0.590
H15   -1.640  -2.786  -0.559
H16   1.360   4.274   -0.542
C17   -1.372  0.417   0.178
H18   -2.598  -1.080  0.952
C19   -0.954  -2.075  -0.104
O20   -0.878  -3.669  1.668
C21   -0.319  -2.759  1.101

Bonds of each atom but hydrogen, with their lengths:
O3: N9 1.388, C13 1.421
C7: H4 1.087, N9 1.283, C17 1.447
N9: O3 1.388, C7 1.283
C10: C17 1.342, H18 1.083, C19 1.501
C12: H2 1.085, H5 1.091, H6 1.090, C21 1.506
C13: O3 1.421, H8 1.089, H11 1.085, H16 1.089
C17: C7 1.447, C10 1.342, H14 1.082
C19: H1 1.088, C10 1.501, H15 1.088, C21 1.524
O20: C21 1.209
C21: C12 1.506, C19 1.524, O20 1.209

Double bonds: C7=N9, C10=C17, O20=C21

SMILES: CO/N=C/C=C\CC(C)=O

Atoms in the order of the SMILES: C13, O3, N9, C7, C17, C10, C19, C21, C12, O20

---

atom  x (Å)   y (Å)   z (Å)
H1    0.357   -1.726  -1.855
H2    -0.041  1.451   0.730
H3    -1.706  -1.136  1.126
H4    -2.111  1.269   -0.711
H5    0.321   1.313   -0.985
C6    -1.539  0.392   -0.407
C7    -0.085  0.773   -0.126
H8    2.520   0.773   1.450
C9    -2.257  0.699   1.939
C10   -2.213  -0.227  0.813
H11   1.608   -0.493  -2.120
H12   2.787   0.900   -0.302
H13   2.027   -2.079  -1.438
P14   0.992   -0.682  0.253
N15   -2.247  1.455   2.813
H16   3.383   -0.507  0.600
Br17  -4.035  -0.768  0.379
C18   1.273   -1.292  -1.456
C19   2.569   0.213   0.517
H20   -1.601  -0.332  -1.220

Bonds of each atom but hydrogen, with their lengths:
C6: H4 1.090, C7 1.529, C10 1.525, H20 1.090
C7: H2 1.093, H5 1.093, C6 1.529, P14 1.849
C9: C10 1.459, N15 1.156
C10: H3 1.087, C6 1.525, C9 1.459, Br17 1.950
P14: C7 1.849, C18 1.836, C19 1.832
N15: C9 1.156
Br17: C10 1.950
C18: H1 1.089, H11 1.092, H13 1.090, P14 1.836
C19: H8 1.089, H12 1.091, P14 1.832, H16 1.090

Triple bond: C9#N15

SMILES: CP(C)CC[C@H](Br)C#N

Atoms in the order of the SMILES: C18, P14, C19, C7, C6, C10, Br17, C9, N15

---

atom  x (Å)   y (Å)   z (Å)
F1    2.314   1.425   2.687
C2    0.052   0.763   1.203
C3    -0.762  -0.599  -0.626
H4    -3.520  -0.796  -0.171
H5    -1.968  0.110   1.012
C6    -1.826  -1.316  -1.340
C7    -3.123  -1.334  -1.021
H8    -0.129  1.284   2.132
H9    2.568   0.033   -0.943
C10   0.530   -0.610  -1.154
H11   -1.499  -1.872  -2.211
H12   2.456   2.565   1.075
F13   3.651   0.990   1.008
C14   1.337   0.744   0.660
H15   -3.827  -1.897  -1.615
H16   0.720   -1.150  -2.072
C17   1.573   0.058   -0.524
C18   -0.983  0.097   0.569
C19   2.438   1.506   1.334

Bonds of each atom but hydrogen, with their lengths:
F1: C19 1.361
C2: H8 1.080, C14 1.395, C18 1.384
C3: C6 1.468, C10 1.396, C18 1.400
C6: C3 1.468, C7 1.336, H11 1.084
C7: H4 1.081, C6 1.336, H15 1.080
C10: C3 1.396, H16 1.082, C17 1.390
F13: C19 1.358
C14: C2 1.395, C17 1.389, C19 1.499
C17: H9 1.080, C10 1.390, C14 1.389
C18: C2 1.384, C3 1.400, H5 1.080
C19: F1 1.361, H12 1.090, F13 1.358, C14 1.499

Double bond: C6=C7
Aromatic bonds: C2:C14, C2:C18, C3:C10, C3:C18, C10:C17, C14:C17

SMILES: C=Cc1ccc(C(F)F)cc1

Atoms in the order of the SMILES: C7, C6, C3, C10, C17, C14, C19, F1, F13, C2, C18

---

atom  x (Å)   y (Å)   z (Å)
H1    1.196   -1.255  -0.258
H2    -1.386  0.002   1.113
H3    1.785   0.138   -1.179
H4    -0.642  0.617   2.616
F5    -1.240  -1.132  -0.955
C6    0.942   -0.256  -0.611
S7    0.819   0.869   0.808
H8    -0.157  -0.975  1.975
C9    -0.483  0.031   1.715
H10   -0.046  -0.622  -2.483
C11   -0.288  -0.267  -1.483
O12   0.227   2.121   0.276
H13   -0.725  0.730   -1.538

Bonds of each atom but hydrogen, with their lengths:
F5: C11 1.390
C6: H1 1.090, H3 1.090, S7 1.815, C11 1.508
S7: C6 1.815, C9 1.794, O12 1.484
C9: H2 1.086, H4 1.086, S7 1.794, H8 1.089
C11: F5 1.390, C6 1.508, H10 1.088, H13 1.090
O12: S7 1.484

Double bond: S7=O12

SMILES: C[S@](=O)CCF

Atoms in the order of the SMILES: C9, S7, O12, C6, C11, F5

---

atom  x (Å)   y (Å)   z (Å)
C1    3.317   1.054   0.443
H2    -2.526  0.961   0.926
H3    -3.801  -2.766  -0.590
H4    2.089   2.246   1.756
H5    4.253   1.483   0.771
C6    2.126   1.482   0.994
O7    -3.811  -0.640  -0.550
H8    4.245   -0.272  -0.978
O9    -0.213  -0.645  -0.877
C10   0.932   -0.055  -0.411
O11   -0.444  2.236   2.012
C12   3.313   0.063   -0.546
C13   0.911   0.929   0.571
H14   2.098   -1.263  -1.738
H15   -3.092  -1.985  0.925
C16   -2.508  -1.014  -0.959
C17   -0.374  1.377   1.146
C18   -1.535  0.702   0.586
H19   -2.391  -1.237  -2.014
C20   -3.320  -1.913  -0.130
C21   2.126   -0.497  -0.978
C22   -1.395  -0.246  -0.356

Bonds of each atom but hydrogen, with their lengths:
C1: H5 1.081, C6 1.380, C12 1.400
C6: C1 1.380, H4 1.080, C13 1.400
O7: C16 1.416, C20 1.428
O9: C10 1.370, C22 1.352
C10: O9 1.370, C13 1.390, C21 1.394
O11: C17 1.222
C12: C1 1.400, H8 1.080, C21 1.382
C13: C6 1.400, C10 1.390, C17 1.477
C16: O7 1.416, H19 1.085, C20 1.468, C22 1.481
C17: O11 1.222, C13 1.477, C18 1.455
C18: H2 1.079, C17 1.455, C22 1.344
C20: H3 1.082, O7 1.428, H15 1.082, C16 1.468
C21: C10 1.394, C12 1.382, H14 1.079
C22: O9 1.352, C16 1.481, C18 1.344

Double bond: O11=C17
Aromatic bonds: C1:C6, C1:C12, C6:C13, O9:C10, O9:C22, C10:C13, C10:C21, C12:C21, C13:C17, C17:C18, C18:C22

SMILES: O=c1cc([C@H]2CO2)oc2ccccc12

Atoms in the order of the SMILES: O11, C17, C18, C22, C16, C20, O7, O9, C10, C21, C12, C1, C6, C13